**Conformers of C#CCN(CC)[C@@H]1[C@@](F)(CC)C[C@H](S)N[C@@]1(NC)P(C)C (calculated, isolated molecules, atoms numbered as in the SMILES, hydrogens last, ±0.004 eV)**

conformer,shape,ΔE (eV)
1,C2-C3-N4-C5 95°; C3-N4-C5-C6 -62°; C3-N4-C7-C8 69°; C7-C8-C10-C11 55°; C12-C13-S14-H39 175°,0.000
2,C2-C3-N4-C5 47°; C3-N4-C5-C6 52°; C3-N4-C7-C8 50°; C7-C8-C10-C11 65°; C12-C13-S14-H39 69°; N4 on C7 equatorial; F9 on C8 axial; C10 on C8 equatorial; S14 on C13 axial; N17 on C16 axial; P19 on C16 equatorial,0.071
3,C2-C3-N4-C5 67°; C3-N4-C5-C6 -150°; C3-N4-C7-C8 -102°; C7-C8-C10-C11 -176°; C12-C13-S14-H39 -50°; hydrogen bond N17-H···N4 2.02 Å,0.073
4,C2-C3-N4-C5 -78°; C3-N4-C5-C6 62°; C3-N4-C7-C8 44°; C7-C8-C10-C11 69°; C12-C13-S14-H39 162°; N4 on C7 equatorial; F9 on C8 axial; C10 on C8 equatorial; S14 on C13 axial; N17 on C16 axial; P19 on C16 equatorial,0.110
5,C2-C3-N4-C5 -61°; C3-N4-C5-C6 104°; C3-N4-C7-C8 -149°; C7-C8-C10-C11 -170°; C12-C13-S14-H39 -49°,0.114